## Enthalpies of isomers of C14H14F3N, computed (gas phase, 298.15 K, from a machine-learned potential, ±0.012 eV)

isomer: ΔH relative to the lowest isomer listed (eV)
NC[C@@H]1C=C[C@H](c2ccc(C(F)(F)F)cc2)C=C1: 0.008
NC[C@@H]1C=C[C@@H](c2ccc(C(F)(F)F)cc2)C=C1: 0.000